# Geometry and vibrations of C1C[C@H]2CC[C@H]3[C@@H](CNC4CCOCC4)CCS[C@@H]3[C@H]2C1, C18H31NOS (calculated, gas phase, Å, at the energy minimum)

Vibrational wavenumbers, cm⁻¹: 21, 26, 40, 45, 68, 105, 122, 138, 163, 180, 203, 214, 227, 239, 252, 270, 339, 348, 357, 369, 380, 403, 444, 449, 466, 485, 493, 550, 577, 581, 617, 666, 671, 696, 782, 794, 799, 812, 829, 839, 844, 858, 888, 893, 902, 908, 927, 932, 946, 963, 990, 1003, 1006, 1016, 1024, 1038, 1040, 1056, 1062, 1071, 1084, 1095, 1109, 1120, 1125, 1143, 1157, 1166, 1168, 1178, 1186, 1193, 1196, 1206, 1221, 1230, 1242, 1247, 1264, 1268, 1278, 1284, 1286, 1297, 1303, 1311, 1314, 1325, 1330, 1336, 1340, 1341, 1342, 1352, 1356, 1368, 1376, 1383, 1388, 1391, 1392, 1400, 1404, 1414, 1418, 1424, 1477, 1487, 1490, 1492, 1496, 1499, 1500, 1503, 1507, 1511, 1513, 1519, 1521, 2901, 2932, 2975, 2978, 2989, 3004, 3006, 3013, 3021, 3024, 3028, 3035, 3038, 3041, 3043, 3048, 3053, 3060, 3063, 3065, 3084, 3085, 3090, 3091, 3094, 3096, 3107, 3110, 3112, 3113, 3489
Zero-point energy: 298.0 kcal/mol
Entropy at 298.15 K (vibrations below 60 cm^-1 counted as 60): 601.3 J/(mol K)
Rotational constants (GHz): 0.671, 0.112, 0.102

52
C1C[C@H]2CC[C@H]3[C@@H](CNC4CCOCC4)CCS[C@@H]3[C@H]2C1
H 1.229 -2.153 -2.759
H -3.381 1.450 0.127
H 0.986 0.466 1.127
H -1.560 0.803 -1.321
H -4.847 -2.336 -2.477
H -3.355 -2.253 1.120
C -4.292 -1.864 0.714
C -4.860 -2.813 -0.342
C -1.745 0.221 0.720
H -1.756 -2.096 -0.466
H 4.644 1.954 3.669
C 3.218 1.893 0.525
H -4.969 -1.703 1.552
S -1.118 -1.888 -2.730
C 3.475 1.382 1.939
C -3.404 -1.103 -1.389
N 2.464 0.927 -0.261
H 3.896 3.310 2.811
C -1.900 -1.300 -1.204
H -3.553 -0.390 -2.204
H 2.542 1.276 2.495
H -1.538 -0.648 1.352
C -4.037 -0.582 -0.079
H 0.366 -2.018 0.152
H 4.930 4.060 0.818
H -3.422 -3.201 -1.955
O 5.620 2.524 2.004
H -5.019 -0.171 -0.337
C 1.056 0.837 0.102
C -3.245 0.499 0.649
H 0.552 0.224 -1.860
H 2.525 1.191 -1.239
C 4.392 2.339 2.683
C -1.215 -0.028 -0.693
H 1.893 -1.552 -0.573
C 5.410 3.078 0.719
C 0.814 -1.545 -0.725
H 0.489 -3.418 -1.779
H -3.657 0.632 1.652
H 2.673 2.850 0.607
C 0.485 -2.350 -1.987
H 3.944 0.398 1.873
C -4.138 -2.436 -1.656
H 6.396 3.223 0.284
H 4.403 2.629 -1.125
C 0.321 -0.106 -0.840
H -5.932 -2.637 -0.440
H 5.075 1.218 -0.297
H -4.729 -3.862 -0.083
C 4.556 2.167 -0.146
H 0.568 1.825 0.086
H -1.251 1.075 1.184